**Calculated conformers of COc1ccc2cccc(C(C)(C)C)c2c1 (isolated molecules, atoms numbered as in the SMILES, hydrogens last, machine-learned potential, ±0.1 kcal/mol)**

conformer: shape, ΔE (kcal/mol)
1: C1-O2-C3-C4 179°; C9-C10-C11-C12 1°, 0.00
2: C1-O2-C3-C4 0°; C9-C10-C11-C12 0°, 1.51